# Geometry of O=C(O[C@@H]1CC[C@H]2CCC[C@H]2C1)c1cccc2nnccc12, C18H20N2O2, computed (isolated molecules, Å, at the energy minimum)

42
O=C(O[C@@H]1CC[C@H]2CCC[C@H]2C1)c1cccc2nnccc12
O -0.069 -0.980 -0.224
H 2.838 -4.681 -3.952
H -0.460 1.669 -0.620
H -2.987 -0.288 3.171
C -1.638 -0.741 1.546
C -1.982 2.098 0.861
H -2.409 -1.151 0.887
C -3.291 2.531 2.807
H -3.697 2.162 3.750
C 2.479 -3.898 -3.299
N 4.392 -2.691 -3.955
H -0.211 2.408 2.085
H 0.210 0.337 1.330
C 3.256 -2.718 -3.199
C -2.261 0.230 2.542
C -1.233 1.139 -0.062
C 1.322 -4.012 -2.582
H -0.736 3.847 1.247
H -2.579 2.770 0.237
C 2.850 -1.653 -2.358
H 5.523 0.234 -3.193
C 3.708 -0.536 -2.357
C -1.095 2.963 1.772
C 1.635 -1.797 -1.616
C -1.974 3.315 2.994
H -1.931 0.710 -0.786
N 5.165 -1.647 -3.931
C 0.903 -2.956 -1.743
H -0.013 -3.057 -1.181
H -4.047 3.174 2.356
O 1.797 0.256 -0.390
C -2.941 1.403 1.837
C 1.159 -0.725 -0.695
C 4.827 -0.591 -3.149
H -3.824 1.030 1.312
H -1.482 0.606 3.212
H -2.162 4.385 3.063
H -1.479 3.025 3.919
H 0.721 -4.907 -2.648
C -0.611 -0.014 0.705
H 3.494 0.327 -1.751
H -1.164 -1.579 2.059

Rotational constants (GHz): 0.833, 0.119, 0.107